Isomers (computed, isolated molecules, 298.15 K, from a machine-learned potential, ±1 kJ/mol)

C10H20OSi:

| isomer | ΔH relative to the lowest isomer listed (kJ/mol) |
| --- | --- |
| C[Si](C)(C)[C@@H]1C=CCC[C@H]1CO | 0 |
| C[Si](C)(C)[C@@H]1C=CCC[C@@H]1CO | 4 |

C3H6BN3O2:

| isomer | ΔH relative to the lowest isomer listed (kJ/mol) |
| --- | --- |
| Nc1ccnn1B(O)O | 0 |
| COB(O)c1nnc[nH]1 | 123 |

C7H9F3OS:

| isomer | ΔH relative to the lowest isomer listed (kJ/mol) |
| --- | --- |
| C[S@@](=O)[C@H]1C[C@@H]1/C=C/C(F)(F)F | 0 |
| C[S@@](=O)[C@@H]1C[C@H]1/C=C/C(F)(F)F | 6 |
| C[S@@](=O)[C@@H]1C[C@@H]1/C=C/C(F)(F)F | 12 |
| C[S@@](=O)[C@@H]1C[C@@H]1/C=C\C(F)(F)F | 14 |

C12H23F3OSi:

| isomer | ΔH relative to the lowest isomer listed (kJ/mol) |
| --- | --- |
| C[Si](C)(C)[C@@H]1C[C@H](CCO)C[C@H](C(F)(F)F)C1 | 0 |
| C[Si](C)(C)[C@@H]1C[C@@H](CCO)C[C@H](C(F)(F)F)C1 | 7 |
| C[Si](C)(C)[C@@H]1C[C@H](CCO)C[C@@H](C(F)(F)F)C1 | 11 |